Bond strengths of Cc1ccc(S)s1, calculated (isolated molecules, 298.15 K, machine-learned potential, ±0.4 kcal/mol)

| bond | radicals formed | bond dissociation enthalpy (kcal/mol) |
| --- | --- | --- |
| C-C | methyl radical, [CH3] + Sc1cc[c]s1 | 107.7 |
| C-S | Cc1cc[c]s1 + sulfanyl radical, [SH] | 92.0 |
| C-H | [CH2]c1ccc(S)s1 + hydrogen atom, [H] | 86.6 |
| C-H | Cc1[c]cc(S)s1 + hydrogen atom, [H] | 115.1 |
| C-H | Cc1c[c]c(S)s1 + hydrogen atom, [H] | 116.0 |
| S-H | Cc1ccc([S])s1 + hydrogen atom, [H] | 73.5 |